Computed positions (Å), a relaxed molecule. Atoms in the order of the SMILES, hydrogens last

19
C7H9F3
F 0.461 1.186 2.011
C 0.769 -0.107 1.831
F 0.883 -0.643 3.057
F 1.996 -0.137 1.290
C -0.257 -0.869 1.042
C -1.263 -0.285 0.081
C -1.036 1.080 -0.534
C 0.403 1.058 -1.074
C 0.712 -0.422 -1.356
C -0.186 -1.211 -0.426
H -0.654 -1.667 1.652
H -2.280 -0.627 0.207
H -1.747 1.193 -1.354
H -1.202 1.899 0.164
H 1.093 1.454 -0.334
H 0.510 1.670 -1.966
H 0.432 -0.680 -2.379
H 1.768 -0.655 -1.234
H -0.404 -2.238 -0.677

Bonds of each atom but hydrogen, with their lengths:
F1: C2 1.341
C2: F1 1.341, F3 1.343, F4 1.341, C5 1.502
F3: C2 1.343
F4: C2 1.341
C5: C2 1.502, C6 1.509, C10 1.509, H11 1.080
C6: C5 1.509, C7 1.514, C10 1.508, H12 1.080
C7: C6 1.514, C8 1.537, H13 1.091, H14 1.089
C8: C7 1.537, C9 1.538, H15 1.087, H16 1.087
C9: C8 1.538, C10 1.515, H17 1.092, H18 1.088
C10: C5 1.509, C6 1.508, C9 1.515, H19 1.079

SMILES: FC(F)(F)[C@H]1[C@H]2CCC[C@H]21